Computed geometry (gas phase, Å, at the energy minimum):

CN[C@@H]1O[C@@H](O)S[C@@H]2CC[C@](Cl)(/C=C/[C@H]3CCCNC3)CCC[C@@H]12, C18H31ClN2O2S

55
CN[C@@H]1O[C@@H](O)S[C@@H]2CC[C@](Cl)(/C=C/[C@H]3CCCNC3)CCC[C@@H]12 C18H31ClN2O2S
H -1.5964 -1.4254 1.0036
C -0.8500 2.0459 -1.1184
C -0.9650 -1.1919 0.1422
C -1.1997 -0.6967 -2.3832
C -0.8286 -1.1870 -5.0833
H -2.8065 0.2558 -3.4062
H 2.5725 -2.2642 4.0015
H -1.7673 2.7309 -6.9632
H -2.2590 2.5793 -2.6511
H 0.9971 -1.8236 6.5808
C -2.0302 1.7058 -2.0382
H 3.2469 0.9534 6.4692
H 2.2303 1.4637 4.4339
C -0.1404 0.0505 0.5377
H -0.7796 0.1364 2.6123
H -0.5407 1.4483 -6.8796
H 0.4274 -0.1897 4.6093
C -1.8228 0.5431 -3.0177
C 1.6769 -1.9369 4.5406
C 2.4683 0.4257 4.6664
O -0.1416 -0.0252 -4.7468
H -0.8863 3.1223 -0.9461
C -1.8811 -1.1135 -1.0732
C -1.0654 2.2184 -6.3096
O -0.0409 -1.9847 -5.8852
H 3.1246 -1.1068 7.5628
Cl 1.4498 0.0204 -0.3314
C 1.3668 -0.4914 4.1374
H -2.3467 -2.0938 -1.1897
C 0.1151 -0.0526 2.0225
C -0.9664 1.0255 -4.1967
H -0.2677 -2.0245 0.0423
H -0.2131 1.7319 -3.8439
H -0.1439 -0.5082 -2.2075
H -1.8271 1.3476 0.6866
N 2.5833 0.2807 6.1110
H 3.4071 0.1722 4.1457
H 3.9484 -1.3519 6.0150
H 0.1007 1.8647 -1.6225
C 2.9914 -1.0688 6.4822
H 2.2147 -3.0684 6.3019
C 1.9189 -2.0511 6.0417
C 1.2444 -0.3692 2.6514
H 0.8612 -2.5898 4.2265
H -0.2771 2.1168 0.9285
H -2.9208 1.5301 -1.4322
C -0.8104 1.4163 0.2841
H 2.1398 -0.5677 2.0720
H -2.7028 -0.4289 -0.8612
H -0.3301 2.9457 -5.9675
N -1.7835 1.6976 -5.1542
S -1.3033 -2.0915 -3.5518
H -1.7245 -0.9659 -5.6655
H 0.7005 -2.2837 -5.3489
H -2.5671 1.1241 -5.4344

Rotational constants (GHz): 0.514, 0.076, 0.072

CN[C@@H]1O[C@@H](O)S[C@H]2CC[C@](Cl)(/C=C\[C@@H]3CCCNC3)CCC[C@@H]12, C18H31ClN2O2S

55
CN[C@@H]1O[C@@H](O)S[C@H]2CC[C@](Cl)(/C=C\[C@@H]3CCCNC3)CCC[C@@H]12 C18H31ClN2O2S
O 0.9876 -0.6102 5.0053
H 3.0743 0.5556 6.0356
N 2.8079 0.4394 3.9707
C 0.0015 0.8364 -3.0952
H 1.7534 0.5164 -2.0418
Cl -0.8050 -1.9285 -1.5866
C -2.0717 2.1270 -3.6505
C 3.2760 1.1551 5.1510
H -3.1487 -0.4429 -6.2251
H -1.5389 2.8677 -3.0535
H 2.5825 -1.4639 2.3414
H 0.2047 -2.5979 6.1044
H 2.7877 2.1278 5.2840
C -2.9376 1.6839 -5.8580
C 1.4997 -1.5788 2.2588
C 0.6904 0.3020 -2.0823
H -3.9531 2.0844 -5.8566
H -0.8967 0.8974 2.8435
H -1.1479 2.5558 -5.4052
C -1.6216 -0.1137 -4.7208
H 0.8456 1.1919 4.2125
H -1.5405 -1.1717 -4.4755
C 1.3741 0.2648 3.9542
H -1.9893 0.2173 -2.6365
H 0.5791 1.4341 -3.7977
H -3.7556 0.0628 -4.6621
H 1.8680 -3.0232 0.7568
C 1.2023 -2.1683 0.8797
H -2.3542 -0.0541 1.2954
H 2.6464 -1.8294 4.9819
H 2.0876 -0.3764 0.0373
H -2.5736 1.7398 -6.8838
C -2.9498 0.2199 -5.3828
C 0.2002 -0.5506 -0.9334
S 1.0239 -2.8259 3.4964
H 4.3502 1.3065 5.0782
N -2.0909 2.5593 -5.0398
H -1.4779 0.7068 -0.6420
H -1.4046 -1.4721 1.0197
H 3.0939 0.9218 3.1297
H -0.0917 1.1473 0.3088
C 1.5606 -1.8912 4.9732
H -0.8053 0.1115 -5.4146
H -3.1058 2.1230 -3.3000
C -1.3250 -0.4035 1.2028
H 1.9604 -1.7081 -1.0829
C 0.8831 -0.2174 2.5823
H 0.1951 -2.5762 0.8388
H -1.0560 -0.7830 3.3028
C -0.6403 -0.1226 2.5416
C -0.6939 0.2908 -0.0114
C 1.4314 -1.1932 -0.2802
C -1.4501 0.7199 -3.4380
O 1.1665 -2.5642 6.1093
H 1.2917 0.5003 1.8601

Rotational constants (GHz): 0.541, 0.080, 0.076

CN[C@@H]1O[C@@]2(C)[C@H]([C@H](O)[C@@H]1N(C)C)[C@H]1S[C@@H]1C[C@H]2S(N)(=O)=O, C13H25N3O4S2

47
CN[C@@H]1O[C@@]2(C)[C@H]([C@H](O)[C@@H]1N(C)C)[C@H]1S[C@@H]1C[C@H]2S(N)(=O)=O C13H25N3O4S2
H 2.9339 -2.6026 -1.1605
H -1.1731 2.9560 -0.9012
S -2.4587 -1.0900 -3.5544
C -2.3399 1.7659 -2.3013
H 2.1785 -1.5338 2.7917
H -3.0434 -0.0857 -1.5022
H -1.3414 -1.3078 3.6440
C 3.3806 -2.3037 -0.2147
C 0.6894 -0.1364 1.2701
H -1.6897 0.2081 2.8088
N -0.1599 -1.0263 1.9580
C -1.5612 1.9354 -0.9464
S -2.7492 1.9063 0.4156
C 0.7929 1.6037 -1.5865
H -0.1943 0.0225 3.7511
C -0.5971 -0.5226 -1.1159
N -2.0149 2.6380 1.6775
H -1.7351 2.1514 -3.1217
H -1.0830 2.2616 1.8129
C 0.6495 -1.3816 -0.9232
O 0.0509 1.0365 0.6444
C 2.9512 -1.6635 2.0398
O -2.9894 0.5458 0.7784
H 1.2289 -1.3974 -1.8539
H 1.2174 2.4264 -1.0128
H -0.7194 -1.6074 1.3530
H 0.8533 -3.0094 0.0485
H -2.0341 3.6430 1.5788
H -3.2656 2.3344 -2.2487
H 2.2132 -0.0672 -0.1845
N 2.3439 -1.9450 0.7471
H 1.3235 0.3521 2.0105
H 3.5950 -0.7721 2.0128
H 0.4109 2.0067 -2.5225
H 3.9489 -3.1467 0.1725
C -0.8966 -0.4858 3.0876
H -0.5053 0.1674 -3.1522
C -1.1768 -0.3721 -2.4942
H 1.5887 0.9058 -1.8328
C 1.5452 -0.8390 0.2186
H 4.0742 -1.4710 -0.4013
H 3.5663 -2.5151 2.3234
C -2.5020 0.2742 -2.3687
C -0.3284 0.9694 -0.7376
H -1.3626 -0.9017 -0.4417
O 0.2163 -2.6901 -0.6126
O -3.8315 2.7631 0.0462

Rotational constants (GHz): 0.356, 0.220, 0.165